Enthalpies of homolysis, calculated (gas phase, 298.15 K, ±0.5 kcal/mol):

CN(C)C1CC(c2ccccc2)OC1=O:

bond: radicals formed | enthalpy of homolysis (kcal/mol)
C-H: CN(C)C1CC(c2cc[c]cc2)OC1=O + hydrogen atom, [H] | 113.0
C-H: CN(C)C1CC(c2c[c]ccc2)OC1=O + hydrogen atom, [H] | 112.8
C-H: CN(C)C1CC(c2[c]cccc2)OC1=O + hydrogen atom, [H] | 112.5
C-C: CN(C)C1C[CH]OC1=O + phenyl radical, [c]1ccccc1 | 101.5
C-H: CN(C)C1[CH]C(c2ccccc2)OC1=O + hydrogen atom, [H] | 99.0
C-H: [CH2]N(C)C1CC(c2ccccc2)OC1=O + hydrogen atom, [H] | 93.6
C-H: CN(C)C1C[C](c2ccccc2)OC1=O + hydrogen atom, [H] | 85.2
C-H: CN(C)[C]1CC(c2ccccc2)OC1=O + hydrogen atom, [H] | 80.1
C-N: methyl radical, [CH3] + C[N]C1CC(c2ccccc2)OC1=O | 77.0
C-N: C[N]C + O=C1[CH]CC(c2ccccc2)O1 | 73.5

OCOB(O)N1CCNC1:

B-O: OCO[B]N1CCNC1 + hydroxyl radical, [OH] | 146.0
B-O: [O]CO + O[B]N1CCNC1 | 132.5
B-N: O[B]OCO + C1CNC[N]1 | 119.3
O-H: [O]B(OCO)N1CCNC1 + hydrogen atom, [H] | 113.0
O-H: [O]COB(O)N1CCNC1 + hydrogen atom, [H] | 105.3
C-O: hydroxyl radical, [OH] + [CH2]OB(O)N1CCNC1 | 99.4
C-O: [CH2]O + [O]B(O)N1CCNC1 | 97.9
C-H: O[CH]OB(O)N1CCNC1 + hydrogen atom, [H] | 96.3
C-H: OCOB(O)N1C[CH]NC1 + hydrogen atom, [H] | 93.5
N-H: OCOB(O)N1CC[N]C1 + hydrogen atom, [H] | 92.5
C-H: OCOB(O)N1[CH]CNC1 + hydrogen atom, [H] | 91.4
C-H: OCOB(O)N1[CH]NCC1 + hydrogen atom, [H] | 90.5

O=[N+]([O-])c1cc(C(F)(F)F)[nH]n1:

C-H: O=[N+]([O-])c1[c]c(C(F)(F)F)[nH]n1 + hydrogen atom, [H] | 124.1
C-F: O=[N+]([O-])c1cc([C](F)F)[nH]n1 + fluorine atom, [F] | 119.3
N-H: O=[N+]([O-])C1=N[N]C(C(F)(F)F)=C1 + hydrogen atom, [H] | 114.9
C-C: O=[N+]([O-])c1c[c][nH]n1 + F[C](F)F | 113.1
C-N: O=[N+][O-] + FC(F)(F)c1c[c]n[nH]1 | 72.7